Calculated reaction enthalpies from bond strengths (isolated molecules, 298.15 K, bond dissociation enthalpies in kcal/mol, machine-learned potential, ±0.5 kcal/mol):

O=C(O)CC(=O)C=CCF + OO (hydrogen peroxide) → OCF + O=C(O)CC(=O)C=CO: ΔH -69.5 kcal/mol
  broken: C-C in O=C(O)CC(=O)C=CCF 103.2, O-O in OO (hydrogen peroxide) 50.1
  formed: C-O in OCF 103.1, C-O in O=C(O)CC(=O)C=CO 119.7